**Conformers, computed (gas phase, atoms numbered as in the SMILES, hydrogens last, ±0.4 kJ/mol)**

C#CNc1cnn(C(F)(F)F)n1:

conformer,shape,ΔE (kJ/mol)
1,C2-N3-C4-C5 -2°; N6-N7-C8-F9 33°,0.0
2,C2-N3-C4-C5 179°; N6-N7-C8-F9 -35°,10.0

C#CNc1cnsc1/C=N/c1cc2c(c(C(C)=O)c1)CC2:

conformer,shape,ΔE (kJ/mol)
1,C2-N3-C4-C5 0°; S7-C8-C9-N10 179°; C9-N10-C11-C12 141°; C14-C15-C16-C17 1°; hydrogen bond N3-H···N10 2.04 Å,0.0
2,C2-N3-C4-C5 0°; S7-C8-C9-N10 -180°; C9-N10-C11-C12 38°; C14-C15-C16-C17 -1°; hydrogen bond N3-H···N10 2.04 Å,2.2
3,C2-N3-C4-C5 -3°; S7-C8-C9-N10 -178°; C9-N10-C11-C12 39°; C14-C15-C16-C17 180°; hydrogen bond N3-H···N10 2.04 Å,2.8

C#CNc1cnsc1/C=N\c1cc2c(c(C(C)=O)c1)CC2:

conformer,shape,ΔE (kJ/mol)
1,C2-N3-C4-C5 -10°; S7-C8-C9-N10 148°; C9-N10-C11-C12 -57°; C14-C15-C16-C17 0°,0.0
2,C2-N3-C4-C5 10°; S7-C8-C9-N10 -151°; C9-N10-C11-C12 -125°; C14-C15-C16-C17 2°,0.6
3,C2-N3-C4-C5 -6°; S7-C8-C9-N10 148°; C9-N10-C11-C12 128°; C14-C15-C16-C17 -177°,0.9
4,C2-N3-C4-C5 3°; S7-C8-C9-N10 -6°; C9-N10-C11-C12 100°; C14-C15-C16-C17 0°,3.5

C#CNc1n[nH]c(F)n1:

conformer,shape,ΔE (kJ/mol)
1,C2-N3-C4-N5 1°,0.0
2,C2-N3-C4-N5 175°,2.9